# Conformers of O[C@H]1C[C@H]1/C=C\Br (calculated, gas phase, atoms numbered as in the SMILES, hydrogens last, from a machine-learned potential, ±0.004 eV)

conformer: shape | ΔE (eV)
- 1: H8-O1-C2-C3 73°; C3-C4-C5-C6 -136° | 0.000
- 2: H8-O1-C2-C3 -139°; C3-C4-C5-C6 147° | 0.024